## Vibrations of CC(=O)Nc1ccn[nH]1, C5H7N3O (calculated, gas phase, harmonic)

Frequencies (harmonic, cm-1): 32, 84, 102, 189, 327, 358, 372, 479, 581, 603, 623, 678, 723, 764, 792, 889, 933, 967, 1019, 1053, 1060, 1064, 1113, 1252, 1261, 1314, 1356, 1408, 1436, 1479, 1493, 1514, 1561, 1651, 1745, 3061, 3146, 3153, 3254, 3272, 3644, 3662
Zero-point energy: 332 kJ/mol
Entropy at 298.15 K (vibrations below 60 cm^-1 counted as 60): 378.7 J/(mol K)
Rotational constants (GHz): 5.093, 1.027, 0.859